Deprotonation enthalpies of C=CP(=O)(O)O (computed, isolated molecules, 298.15 K, from a machine-learned potential, ±0.4 kcal/mol)

ion formed,atom,deprotonation enthalpy (kcal/mol)
C=CP(=O)([O-])O,O,330.5